Conformers of COCC/N=C(/CC(F)(F)F)OC, calculated (gas phase, atoms numbered as in the SMILES, hydrogens last, ±0.1 kcal/mol)

conformer: shape, ΔE (kcal/mol)
1: C1-O2-C3-C4 178°; O2-C3-C4-N5 -68°; C3-C4-N5-C6 108°; N5-C6-C7-C8 -103°; C6-C7-C8-F9 58°, 0.00
2: C1-O2-C3-C4 79°; O2-C3-C4-N5 67°; C3-C4-N5-C6 -93°; N5-C6-C7-C8 106°; C6-C7-C8-F9 64°, 0.01
3: C1-O2-C3-C4 -178°; O2-C3-C4-N5 -179°; C3-C4-N5-C6 -175°; N5-C6-C7-C8 -91°; C6-C7-C8-F9 64°, 0.11
4: C1-O2-C3-C4 179°; O2-C3-C4-N5 -176°; C3-C4-N5-C6 -91°; N5-C6-C7-C8 -100°; C6-C7-C8-F9 177°, 0.53
5: C1-O2-C3-C4 178°; O2-C3-C4-N5 -176°; C3-C4-N5-C6 -91°; N5-C6-C7-C8 92°; C6-C7-C8-F9 57°, 1.07